Computed conformers (gas phase, atoms numbered as in the SMILES, hydrogens last, ±0.4 kJ/mol):

Cc1ccc([C@@H](C=O)/C=C\CC(=O)O)cc1:

conformer: shape, relative energy (kJ/mol)
- 1: C4-C5-C6-C7 108°; C5-C6-C7-O8 121°; C5-C6-C9-C10 66°; C9-C10-C11-C12 79°; C10-C11-C12-O13 -94°, 0.0
- 2: C4-C5-C6-C7 108°; C5-C6-C7-O8 120°; C5-C6-C9-C10 64°; C9-C10-C11-C12 79°; C10-C11-C12-O13 -93°, 0.1
- 3: C4-C5-C6-C7 130°; C5-C6-C7-O8 120°; C5-C6-C9-C10 120°; C9-C10-C11-C12 -83°; C10-C11-C12-O13 101°, 1.0
- 4: C4-C5-C6-C7 130°; C5-C6-C7-O8 117°; C5-C6-C9-C10 119°; C9-C10-C11-C12 -84°; C10-C11-C12-O13 102°, 1.1
- 5: C4-C5-C6-C7 123°; C5-C6-C7-O8 148°; C5-C6-C9-C10 158°; C9-C10-C11-C12 122°; C10-C11-C12-O13 117°; hydrogen bond O14-H···O8 1.85 Å, 2.6

Cc1ccc([C@@H](C=O)/C=C/CCO)cc1:

- 1: C4-C5-C6-C7 127°; C5-C6-C7-O8 116°; C5-C6-C9-C10 113°; C9-C10-C11-C12 104°; C10-C11-C12-O13 -64°, 0.0
- 2: C4-C5-C6-C7 -53°; C5-C6-C7-O8 116°; C5-C6-C9-C10 114°; C9-C10-C11-C12 104°; C10-C11-C12-O13 -64°, 0.1
- 3: C4-C5-C6-C7 129°; C5-C6-C7-O8 124°; C5-C6-C9-C10 126°; C9-C10-C11-C12 -19°; C10-C11-C12-O13 -63°, 2.8
- 4: C4-C5-C6-C7 126°; C5-C6-C7-O8 125°; C5-C6-C9-C10 15°; C9-C10-C11-C12 112°; C10-C11-C12-O13 61°, 4.1
- 5: C4-C5-C6-C7 -52°; C5-C6-C7-O8 126°; C5-C6-C9-C10 9°; C9-C10-C11-C12 115°; C10-C11-C12-O13 175°, 5.3

Cc1ccc([C@@H](C=O)/C=C/CCl)cc1:

- 1: C4-C5-C6-C7 129°; C5-C6-C7-O8 127°; C5-C6-C9-C10 10°; C9-C10-C11-Cl12 -118°, 0.0
- 2: C4-C5-C6-C7 -55°; C5-C6-C7-O8 115°; C5-C6-C9-C10 116°; C9-C10-C11-Cl12 119°, 1.7
- 3: C4-C5-C6-C7 132°; C5-C6-C7-O8 117°; C5-C6-C9-C10 117°; C9-C10-C11-Cl12 119°, 1.7
- 4: C4-C5-C6-C7 -53°; C5-C6-C7-O8 113°; C5-C6-C9-C10 109°; C9-C10-C11-Cl12 -121°, 2.8
- 5: C4-C5-C6-C7 56°; C5-C6-C7-O8 -109°; C5-C6-C9-C10 120°; C9-C10-C11-Cl12 -118°, 5.3

Cc1ccc([C@@H](C=O)/C=C/OC(F)(F)F)cc1:

- 1: C4-C5-C6-C7 128°; C5-C6-C7-O8 127°; C5-C6-C9-C10 11°; C9-C10-O11-C12 170°; C10-O11-C12-F13 60°, 0.0
- 2: C4-C5-C6-C7 123°; C5-C6-C7-O8 126°; C5-C6-C9-C10 13°; C9-C10-O11-C12 165°; C10-O11-C12-F13 62°, 0.1
- 3: C4-C5-C6-C7 128°; C5-C6-C7-O8 116°; C5-C6-C9-C10 114°; C9-C10-O11-C12 -179°; C10-O11-C12-F13 60°, 3.5
- 4: C4-C5-C6-C7 -53°; C5-C6-C7-O8 115°; C5-C6-C9-C10 115°; C9-C10-O11-C12 -164°; C10-O11-C12-F13 -180°, 3.6
- 5: C4-C5-C6-C7 -53°; C5-C6-C7-O8 127°; C5-C6-C9-C10 12°; C9-C10-O11-C12 -3°; C10-O11-C12-F13 -179°, 5.9

Cc1ccc([C@@H](C=O)/C=C/[N+](=O)[O-])cc1:

- 1: C4-C5-C6-C7 130°; C5-C6-C7-O8 124°; C5-C6-C9-C10 10°; C9-C10-N11-O12 1°, 0.0
- 2: C4-C5-C6-C7 124°; C5-C6-C7-O8 116°; C5-C6-C9-C10 113°; C9-C10-N11-O12 1°, 2.2
- 3: C4-C5-C6-C7 125°; C5-C6-C7-O8 117°; C5-C6-C9-C10 114°; C9-C10-N11-O12 3°, 2.2
- 4: C4-C5-C6-C7 -66°; C5-C6-C7-O8 113°; C5-C6-C9-C10 -114°; C9-C10-N11-O12 0°, 3.9